**Conformers (calculated, gas phase, atoms numbered as in the SMILES, hydrogens last, from a machine-learned potential, ±0.004 eV)**

**C=C[C@@H](F)OC/C=C/F**

| conformer | shape | relative energy (eV) |
| --- | --- | --- |
| 1 | C1-C2-C3-F4 114°; C2-C3-O5-C6 174°; C3-O5-C6-C7 -71°; O5-C6-C7-C8 116° | 0.000 |
| 2 | C1-C2-C3-F4 7°; C2-C3-O5-C6 171°; C3-O5-C6-C7 -73°; O5-C6-C7-C8 118° | 0.018 |
| 3 | C1-C2-C3-F4 -128°; C2-C3-O5-C6 174°; C3-O5-C6-C7 -167°; O5-C6-C7-C8 -114° | 0.037 |
| 4 | C1-C2-C3-F4 8°; C2-C3-O5-C6 173°; C3-O5-C6-C7 -169°; O5-C6-C7-C8 -116° | 0.039 |
| 5 | C1-C2-C3-F4 115°; C2-C3-O5-C6 167°; C3-O5-C6-C7 -87°; O5-C6-C7-C8 -7° | 0.051 |

**C=C[C@@H](F)OC/C=C\F**

| conformer | shape | relative energy (eV) |
| --- | --- | --- |
| 1 | C1-C2-C3-F4 114°; C2-C3-O5-C6 170°; C3-O5-C6-C7 -76°; O5-C6-C7-C8 119° | 0.000 |
| 2 | C1-C2-C3-F4 115°; C2-C3-O5-C6 174°; C3-O5-C6-C7 -177°; O5-C6-C7-C8 126° | 0.013 |
| 3 | C1-C2-C3-F4 7°; C2-C3-O5-C6 168°; C3-O5-C6-C7 -76°; O5-C6-C7-C8 119° | 0.015 |
| 4 | C1-C2-C3-F4 114°; C2-C3-O5-C6 175°; C3-O5-C6-C7 -171°; O5-C6-C7-C8 -125° | 0.020 |
| 5 | C1-C2-C3-F4 8°; C2-C3-O5-C6 171°; C3-O5-C6-C7 93°; O5-C6-C7-C8 124° | 0.045 |